Geometry, computed (isolated molecules, Å, at the energy minimum):

COc1ccc(C[SiH2]c2ccncc2)cc1, C13H15NOSi:

31
C13H15NOSi
C -2.974 2.250 -2.559
O -1.591 2.153 -2.837
C -0.926 1.106 -2.277
C 0.432 1.010 -2.588
C 1.191 -0.023 -2.068
C 0.627 -0.992 -1.230
C 1.476 -2.064 -0.606
Si 2.423 -1.369 0.861
C 1.228 -0.605 2.076
C 0.859 -1.254 3.256
C -0.077 -0.668 4.102
N -0.664 0.505 3.856
C -0.311 1.130 2.729
C 0.613 0.626 1.823
C -0.726 -0.879 -0.931
C -1.508 0.156 -1.445
H -3.329 3.118 -3.103
H -3.508 1.362 -2.901
H -3.154 2.392 -1.491
H 0.868 1.754 -3.239
H 2.244 -0.080 -2.315
H 0.855 -2.895 -0.267
H 2.191 -2.468 -1.327
H 3.351 -0.328 0.373
H 3.183 -2.432 1.556
H 1.295 -2.207 3.527
H -0.370 -1.163 5.019
H -0.795 2.080 2.542
H 0.840 1.190 0.927
H -1.189 -1.606 -0.276
H -2.554 0.204 -1.186

Rotational constants (GHz): 0.720, 0.316, 0.243

O=CN1CC[C@@H]2SCC[C@@H]2[C@H](C(=O)[C@@H]2CN[C@H]3CCCO[C@H]32)C1, C17H26N2O3S:

49
C17H26N2O3S
O 0.202 -2.312 2.809
C -0.338 -3.112 2.065
N -0.524 -2.915 0.740
C -1.293 -3.850 -0.062
C -2.228 -3.165 -1.052
C -3.101 -2.034 -0.496
S -4.467 -1.715 -1.671
C -3.674 -0.242 -2.412
C -2.287 -0.132 -1.786
C -2.440 -0.647 -0.356
C -1.192 -0.579 0.525
C -0.673 0.849 0.674
O -1.339 1.803 0.325
C 0.670 1.032 1.348
C 0.789 2.373 2.081
N 1.399 3.323 1.133
C 1.670 2.625 -0.129
C 2.936 3.126 -0.813
C 4.176 2.679 -0.053
C 4.117 1.180 0.156
O 2.975 0.823 0.922
C 1.762 1.155 0.280
C -0.122 -1.629 0.198
H -0.729 -4.078 2.416
H -1.871 -4.470 0.624
H -0.627 -4.515 -0.619
H -2.885 -3.936 -1.454
H -1.664 -2.794 -1.908
H -3.553 -2.341 0.449
H -3.641 -0.359 -3.492
H -4.274 0.632 -2.168
H -1.942 0.899 -1.797
H -1.572 -0.738 -2.346
H -3.185 -0.004 0.119
H -1.490 -0.808 1.557
H 0.878 0.183 1.998
H 1.437 2.249 2.948
H -0.186 2.724 2.420
H 0.771 4.094 0.964
H 0.825 2.713 -0.822
H 2.894 4.212 -0.897
H 2.968 2.723 -1.830
H 5.083 2.942 -0.600
H 4.210 3.167 0.921
H 4.088 0.660 -0.811
H 4.973 0.811 0.717
H 1.613 0.500 -0.591
H 0.030 -1.727 -0.876
H 0.831 -1.373 0.653

Rotational constants (GHz): 0.410, 0.149, 0.127

FC(F)[C@@H]1CCC[C@@H]2CC[C@H]21, C9H14F2:

25
C9H14F2
F -0.044 2.945 -0.781
C 0.038 2.533 0.516
F -1.158 2.831 1.096
C 0.297 1.052 0.594
C 1.662 0.700 -0.027
C 1.975 -0.806 -0.040
C 0.882 -1.670 -0.693
C -0.404 -1.286 -0.006
C -1.878 -1.555 -0.379
C -2.182 -0.137 0.191
C -0.715 0.202 -0.139
H 0.803 3.138 1.003
H 0.296 0.794 1.658
H 1.667 1.073 -1.054
H 2.462 1.224 0.502
H 2.930 -0.957 -0.543
H 2.108 -1.147 0.991
H 1.130 -2.728 -0.586
H 0.815 -1.452 -1.763
H -0.305 -1.503 1.065
H -2.020 -1.574 -1.460
H -2.375 -2.412 0.070
H -2.960 0.457 -0.281
H -2.354 -0.178 1.266
H -0.669 0.456 -1.203

Rotational constants (GHz): 1.561, 0.915, 0.660

FC(F)[C@@H]1CCC[C@H]2CC[C@H]21, C9H14F2:

25
C9H14F2
F 2.348 -0.412 2.497
C 1.029 -0.134 2.297
F 0.326 -1.077 2.983
C 0.691 -0.179 0.831
C 1.516 0.843 0.051
C 1.217 0.727 -1.438
C -0.239 1.081 -1.720
C -1.204 0.313 -0.837
C -1.423 -1.207 -1.012
C -1.594 -1.300 0.521
C -0.814 0.030 0.640
H 0.822 0.834 2.758
H 0.972 -1.178 0.483
H 2.576 0.683 0.246
H 1.271 1.854 0.395
H 1.429 -0.295 -1.764
H 1.875 1.382 -2.009
H -0.483 0.907 -2.771
H -0.371 2.151 -1.540
H -2.181 0.799 -0.843
H -0.513 -1.709 -1.342
H -2.249 -1.527 -1.643
H -1.183 -2.164 1.038
H -2.637 -1.172 0.808
H -1.181 0.753 1.372

Rotational constants (GHz): 1.693, 0.891, 0.645